Geometry (calculated, gas phase, Å, at the energy minimum)

CC(=O)OC/C(=N/O)[Si](C)(C)C, C7H15NO3Si

27
C7H15NO3Si
C -3.77 1.00 -0.54
C -2.51 1.78 -0.31
O -2.44 2.90 0.12
O -1.43 1.05 -0.65
C -0.16 1.71 -0.45
C 0.91 0.69 -0.67
N 1.65 0.95 -1.68
O 2.64 -0.03 -1.86
Si 1.08 -0.84 0.45
C 2.79 -0.90 1.18
C 0.70 -2.37 -0.55
C -0.17 -0.65 1.83
H -3.77 0.11 0.09
H -3.82 0.68 -1.58
H -4.62 1.62 -0.30
H -0.07 2.53 -1.16
H -0.14 2.11 0.56
H 3.11 0.29 -2.63
H 3.02 0.03 1.71
H 2.86 -1.72 1.90
H 3.54 -1.04 0.41
H -0.32 -2.33 -0.95
H 1.39 -2.47 -1.38
H 0.78 -3.26 0.08
H -1.19 -0.62 1.45
H -0.09 -1.49 2.52
H 0.01 0.26 2.41

Rotational constants (GHz): 1.224, 0.474, 0.416

CCCc1ccc(F)cc1, C9H11F

21
C9H11F
C -2.89 -0.82 -1.48
C -1.47 -0.35 -1.21
C -1.11 -0.43 0.27
C 0.30 0.03 0.55
C 1.36 -0.87 0.50
C 2.67 -0.45 0.72
C 2.90 0.89 0.99
F 4.16 1.30 1.21
C 1.87 1.81 1.04
C 0.57 1.37 0.82
H -3.13 -0.75 -2.54
H -3.61 -0.21 -0.94
H -3.02 -1.86 -1.17
H -0.75 -0.95 -1.78
H -1.34 0.68 -1.55
H -1.81 0.18 0.84
H -1.23 -1.46 0.62
H 1.17 -1.91 0.30
H 3.50 -1.14 0.69
H 2.09 2.85 1.26
H -0.24 2.08 0.87

Rotational constants (GHz): 4.234, 0.597, 0.554

CS[C@@H]1CC[C@H](Br)C1, C6H11BrS

19
C6H11BrS
C -1.50 0.63 -2.00
S 0.20 1.25 -2.00
C 0.83 0.55 -0.46
C 0.84 -0.98 -0.36
C 0.91 -1.22 1.15
C -0.05 -0.19 1.71
Br -1.89 -0.86 1.57
C 0.14 1.05 0.84
H -1.54 -0.44 -2.14
H -2.02 0.90 -1.08
H -1.99 1.12 -2.84
H 1.87 0.90 -0.45
H -0.09 -1.40 -0.75
H 1.67 -1.42 -0.91
H 0.67 -2.24 1.45
H 1.91 -0.98 1.52
H 0.07 0.00 2.77
H -0.80 1.56 0.63
H 0.78 1.77 1.35

Rotational constants (GHz): 1.948, 0.730, 0.614

CC(C)(C)[C@@H](Br)Sc1ncc(OCNc2nnc[nH]2)nn1, C11H16BrN7OS

37
C11H16BrN7OS
C 3.46 1.96 -0.58
C 2.51 2.06 -1.77
C 3.27 1.83 -3.07
C 1.89 3.46 -1.77
C 1.39 1.01 -1.57
Br -0.03 1.15 -2.93
S 2.05 -0.66 -1.56
C 0.75 -1.52 -0.77
N 0.93 -2.87 -0.76
C -0.02 -3.55 -0.19
C -1.15 -2.89 0.36
O -2.11 -3.66 0.88
C -3.23 -3.00 1.49
N -2.91 -2.46 2.77
C -3.19 -1.14 3.07
N -3.75 -0.72 4.16
N -3.77 0.67 4.09
C -3.24 1.00 2.95
N -2.85 -0.11 2.25
N -1.25 -1.59 0.34
N -0.27 -0.87 -0.24
H 2.93 2.06 0.37
H 4.00 1.01 -0.56
H 4.20 2.76 -0.64
H 3.77 0.86 -3.08
H 2.61 1.89 -3.93
H 4.04 2.60 -3.18
H 2.68 4.20 -1.80
H 1.30 3.62 -0.86
H 1.24 3.61 -2.62
H 0.86 1.18 -0.64
H 0.06 -4.63 -0.14
H -3.97 -3.80 1.56
H -3.59 -2.22 0.83
H -3.16 -3.05 3.56
H -3.12 2.01 2.58
H -2.32 -0.20 1.40

Rotational constants (GHz): 0.368, 0.122, 0.107

C=CCC[C@@](N)(O)Cl, C5H10ClNO

18
C5H10ClNO
C -1.58 -1.26 -1.58
C -0.31 -0.89 -1.49
C 0.14 0.52 -1.24
C 1.05 0.70 -0.02
C 0.43 0.45 1.35
N 0.01 -0.86 1.55
O 1.30 0.76 2.38
Cl -1.00 1.71 1.50
H -1.85 -2.29 -1.78
H -2.38 -0.55 -1.46
H 0.48 -1.63 -1.61
H -0.73 1.17 -1.14
H 0.71 0.86 -2.11
H 1.90 0.02 -0.08
H 1.43 1.72 -0.02
H -0.65 -1.17 0.85
H -0.36 -0.98 2.48
H 1.42 1.71 2.40

Rotational constants (GHz): 2.463, 1.126, 1.035

CP(C)[C@@]1([N+](=O)[O-])C[C@@H]1OC(=O)[C@@H]1Cc2ccccc2N1, C14H17N2O4P

38
C14H17N2O4P
C 0.55 3.09 0.33
P 2.32 2.83 -0.07
C 2.37 3.39 -1.81
C 2.37 1.02 -0.32
N 1.51 0.48 -1.39
O 2.03 0.14 -2.44
O 0.30 0.45 -1.17
C 3.63 0.24 -0.07
C 2.50 0.13 0.89
O 1.79 -1.08 0.86
C 0.59 -1.03 1.50
O 0.23 -0.09 2.15
C -0.17 -2.34 1.33
C -0.55 -2.58 -0.14
C -1.91 -1.95 -0.21
C -2.69 -1.57 -1.29
C -3.95 -1.03 -1.05
C -4.42 -0.88 0.26
C -3.64 -1.27 1.35
C -2.39 -1.80 1.09
N -1.45 -2.28 2.03
H -0.11 2.76 -0.47
H 0.31 2.54 1.24
H 0.40 4.15 0.51
H 2.25 4.47 -1.83
H 3.34 3.15 -2.25
H 1.58 2.94 -2.42
H 3.78 -0.61 -0.73
H 4.51 0.78 0.22
H 2.55 0.60 1.86
H 0.47 -3.13 1.72
H 0.17 -2.16 -0.84
H -0.61 -3.66 -0.32
H -2.31 -1.67 -2.30
H -4.56 -0.71 -1.88
H -5.39 -0.45 0.43
H -4.00 -1.14 2.36
H -1.41 -1.73 2.88

Rotational constants (GHz): 0.519, 0.197, 0.181